# Computed conformers of C[C@H]1CC[C@H]2[C@H]3CCS[C@H]3S[C@H]2C1 (isolated molecules, atoms numbered as in the SMILES, hydrogens last, machine-learned potential, ±0.4 kJ/mol)

| conformer | shape | energy above the lowest (kJ/mol) |
| --- | --- | --- |
| 1 | C1 on C2 equatorial; C6 on C5 axial; S11 on C12 equatorial | 0.0 |
| 2 | C1 on C2 axial; C6 on C5 equatorial; S11 on C12 axial | 5.1 |
| 3 | differs in other angles | 8.0 |
| 4 | differs in other angles | 22.8 |